## Proton affinities (calculated, gas phase, 298.15 K, ±0.02 eV)

### CC(C)(C)C1(F)NC1F

| ion formed | atom | proton affinity (eV) |
| --- | --- | --- |
| CC(C)(C)C1(F)[NH2+]C1F | N | 8.877 |

### COC(=O)CC(C)CO

| ion formed | atom | proton affinity (eV) |
| --- | --- | --- |
| COC(=[OH+])CC(C)CO | O | 9.350 |